Tautomeric equilibria, calculated (isolated molecules, 298.15 K, machine-learned potential, ±0.02 eV)

tautomer A: tautomer B | ΔH (A to B) (eV) | ΔG (A to B) (eV) | B at equilibrium (%)
C#CCNC(=O)CC(C)(C)C: C#CCN=C(O)CC(C)(C)C | 0.579 | 0.602 | <1
C#CCNC(=O)CC(C)(C)C: C#CCNC(O)=CC(C)(C)C | 1.155 | 1.155 | <1
COCNC(=O)C(N)O: COCNC(O)C(=N)O | 0.646 | 0.664 | <1
COCNC(=O)C(N)O: COCN=C(O)C(N)O | 0.680 | 0.688 | <1
COCNC(=O)C(N)O: COCNC(O)=C(N)O | 1.174 | 1.155 | <1
COCNC(=O)C(N)O: COCNC(O)C(N)=O | 0.110 | 0.111 | 1
CCc1nc(C(=O)O)c[nH]1: CCc1ncc(C(=O)O)[nH]1 | -0.037 | -0.044 | 85
CCc1nc(C(=O)O)c[nH]1: CCC1=NC(C(=O)O)C=N1 | 0.874 | 0.866 | <1
CCc1nc(C(=O)O)c[nH]1: CC=C1N=CC(C(=O)O)N1 | 1.182 | 1.164 | <1
CCc1nc(C(=O)O)c[nH]1: CCC1=NC(=C(O)O)C=N1 | 1.059 | 1.061 | <1
COc1ccc(CC(=O)SCN)cc1: COc1ccc(C=C(O)SCN)cc1 | 0.605 | 0.626 | <1